## Geometry, calculated (isolated molecules, Å, at the energy minimum)

31
C10H18O3
H 1.019 -0.752 -0.306
H -1.870 2.734 0.609
C 0.524 1.690 1.406
H -0.572 3.807 0.079
H 1.286 0.918 1.521
C 0.679 -2.606 1.590
C -0.812 0.401 -0.339
C -0.049 -0.922 -0.164
O 0.423 -3.093 2.823
H -1.500 2.892 -1.111
H 0.678 1.986 -2.027
C -0.059 1.702 -0.006
H -0.417 -2.345 -3.377
H 1.809 1.140 -0.985
C -1.061 2.851 -0.113
H -1.138 0.487 -1.378
O 1.572 -3.031 0.904
H -0.252 1.531 2.157
C -0.038 -1.649 -2.606
H 1.078 -3.784 2.982
H 0.998 2.650 1.617
C -0.492 -1.943 -1.205
O 0.698 -0.743 -2.915
H -1.584 -2.037 -1.222
H 1.573 2.878 -0.788
H -0.107 -2.941 -0.969
C 1.067 1.937 -1.010
H -1.288 -1.885 1.334
H -1.725 0.359 0.266
H -0.168 -0.735 2.002
C -0.271 -1.498 1.232
SMILES: CC(C)(C)C[C@H](CC=O)CC(=O)O

32
C10H20O2
H -0.542 -3.263 0.481
H 1.768 -0.317 0.278
H -1.876 0.141 -0.637
H -1.453 -1.896 1.123
H 0.016 2.821 -0.503
C -0.806 -0.034 -0.789
O -0.413 2.557 2.587
H -1.915 -1.687 -2.587
C -0.079 0.784 0.289
H -2.745 -1.938 -1.047
H 1.123 1.339 2.817
C -0.568 -2.174 0.548
H -0.371 0.395 1.267
H 3.274 1.422 1.038
H -1.599 2.263 -0.201
C 0.635 -1.965 -1.641
C -0.579 2.228 0.201
C -1.823 -2.135 -1.595
H 1.746 1.059 -0.817
O 1.991 1.027 2.537
C -0.653 2.998 1.486
H 0.673 -3.051 -1.747
H -0.569 0.385 -1.774
H 0.608 -1.534 -2.644
H -0.988 4.045 1.383
H 1.559 -1.649 -1.164
H 0.311 -1.853 1.107
C 2.205 1.514 1.228
C 1.444 0.717 0.180
H 1.963 2.581 1.167
H -1.725 -3.214 -1.720
C -0.613 -1.564 -0.851
SMILES: CC(C)(C)C[C@H](CC=O)CCO